Calculated electron affinities of radicals (gas phase, 298.15 K, machine-learned potential, ±3 kJ/mol)

| radical | anion | electron affinity (kJ/mol) |
| --- | --- | --- |
| COCO[CH]C#N | COCO[CH-]C#N | 129 |
| O=C(Nc1ccccn1)[C]1CCC2Cc3cnncc3CC2C1 | O=C(Nc1ccccn1)[C-]1CCC2Cc3cnncc3CC2C1 | 201 |
| O=C[C]1CCC(Br)C(Cl)C1 | O=C[C-]1CCC(Br)C(Cl)C1 | 209 |
| [S]c1cccc(CCl)c1 | [S-]c1cccc(CCl)c1 | 247 |
| CC(C)C1=Cc2cccc(CO)c2[N]1 | CC(C)c1cc2cccc(CO)c2[n-]1 | 275 |
| O=C([N]c1coc(B(O)OB(O)O)n1)c1c[nH]cn1 | O=C([N-]c1coc(B(O)OB(O)O)n1)c1c[nH]cn1 | 307 |
| O=C([N]c1ccccn1)C1CCC2Cc3cnncc3CC2C1 | O=C([N-]c1ccccn1)C1CCC2Cc3cnncc3CC2C1 | 318 |
| [O]B(O)OB(O)c1nc(NC(=O)c2c[nH]cn2)co1 | O=C(Nc1coc(B(O)OB([O-])O)n1)c1c[nH]cn1 | 332 |
| O=C(Nc1coc(B(O)OB(O)O)n1)C1=C[N]C=N1 | O=C(Nc1coc(B(O)OB(O)O)n1)c1c[n-]cn1 | 353 |
| [O]B(OB(O)O)c1nc(NC(=O)c2c[nH]cn2)co1 | O=C(Nc1coc(B([O-])OB(O)O)n1)c1c[nH]cn1 | 360 |